**Computed tautomeric equilibria (isolated molecules, 298.15 K, ±0.02 eV)**

tautomer A,tautomer B,ΔH (A to B) (eV),ΔG (A to B) (eV),B at equilibrium (%)
COC(=O)C=COC(C)=O,C=C(O)OC=CC(=O)OC,1.102,1.123,<1
CC(=O)N1CCC(c2ccccc2)C1,C=C(O)N1CCC(c2ccccc2)C1,1.046,1.082,<1
OCc1cc(Cl)c2[nH]cnc2c1,OCc1cc(Cl)c2nc[nH]c2c1,0.083,0.082,4